## Calculated bonds broken and formed (gas phase, 298.15 K, bond dissociation enthalpies in kJ/mol, ±1.9 kJ/mol)

alanine (CC(N)C(=O)O) + ammonia (N) → hydrazine (NN) + propionic acid (CCC(=O)O)
Broken: N-C in alanine (CC(N)C(=O)O) 332.9, N-H in ammonia (N) 448.6
Formed: N-N in hydrazine (NN) 273.5, C-H in propionic acid (CCC(=O)O) 391.6
ΔH = 781.5 - 665.1 = 116.4 kJ/mol

COCC=C=CN + hydrogen fluoride (F) → NC=C=CCF + methanol (CO)
Broken: C-O in COCC=C=CN 300.7, F-H in hydrogen fluoride (F) 570.3
Formed: C-F in NC=C=CCF 412.4, O-H in methanol (CO) 438.1
ΔH = 871.0 - 850.5 = 20.5 kJ/mol